Enthalpies of isomers (calculated, gas phase, 298.15 K, from a machine-learned potential, ±3 kJ/mol)

**C12H14N2O**

isomer: ΔH relative to the lowest isomer listed (kJ/mol)
- CC(C)c1cc2cccc(C(N)=O)c2[nH]1: 0.0
- CC(C)(C)c1nc2ccc(C=O)cc2[nH]1: 61.7
- C=C(C)C[C@@](N)(O)c1ccc(C#N)cc1: 164.4

**C12H11N3O4**

- C=C/C(=C\c1oc(CO)nc1/C=N/O)c1cnco1: 94.0
- COc1cc(Cc2c[nH]c(C=O)n2)cc([N+](=O)[O-])c1: 63.5
- O=C(Nc1ccncc1)[C@@H]1C[C@H](Oc2ccno2)O1: 0.0